# Computed electron affinities of radicals (isolated molecules, 298.15 K, from a machine-learned potential, ±1.8 kJ/mol)

radical	anion	electron affinity (kJ/mol)
C=CCCC([O])F	C=CCCC([O-])F	265
[CH2]C(=O)C(C)F	[CH2-]C(=O)C(C)F	199
C[C](F)C(C)=O	CC(=O)[C-](C)F	143